Computed conformers (isolated molecules, atoms numbered as in the SMILES, hydrogens last, ±0.1 kcal/mol)

**Nc1ccc(-c2cccnc2C(F)F)cc1**

| conformer | shape | ΔE (kcal/mol) |
| --- | --- | --- |
| 1 | H17-N1-C2-C3 -156°; C4-C5-C6-C7 -53°; N10-C11-C12-F13 137° | 0.00 |
| 2 | H17-N1-C2-C3 158°; C4-C5-C6-C7 -50°; N10-C11-C12-F13 -82° | 0.65 |

**Nc1ccc(-c2cccnc2[N+](=O)[O-])cc1**

| conformer | shape | ΔE (kcal/mol) |
| --- | --- | --- |
| 1 | H17-N1-C2-C3 26°; C4-C5-C6-C7 47°; N10-C11-N12-O13 -109° | 0.00 |
| 2 | H17-N1-C2-C3 159°; C4-C5-C6-C7 -46°; N10-C11-N12-O13 -71° | 0.23 |

**Nc1ccc(-c2ncccc2C(=O)O)cc1**

| conformer | shape | ΔE (kcal/mol) |
| --- | --- | --- |
| 1 | H17-N1-C2-C3 158°; C4-C5-C6-N7 139°; C10-C11-C12-O13 -40°; C11-C12-O14-H24 -179° | 0.00 |
| 2 | H17-N1-C2-C3 -158°; C4-C5-C6-N7 -138°; C10-C11-C12-O13 -142°; C11-C12-O14-H24 -176° | 0.51 |
| 3 | H17-N1-C2-C3 25°; C4-C5-C6-N7 134°; C10-C11-C12-O13 -28°; C11-C12-O14-H24 10° | 1.37 |